Computed deprotonation enthalpies of CCOC(=O)C(N)C1CC1 (isolated molecules, 298.15 K, ±0.5 kcal/mol)

{"ion_formed": "CCOC(=O)[C-](N)C1CC1", "atom": "C", "deprotonation_enthalpy_kcal_per_mol": 369.8}
{"ion_formed": "CCOC(=O)C([NH-])C1CC1", "atom": "N", "deprotonation_enthalpy_kcal_per_mol": 385.5}